Conformers (computed, isolated molecules, atoms numbered as in the SMILES, hydrogens last, from a machine-learned potential, ±0.4 kJ/mol)

**Cc1ccc(/C=C/C=C/C=C/CCl)cc1**

| conformer | shape | relative energy (kJ/mol) |
| --- | --- | --- |
| 1 | C4-C5-C6-C7 -176°; C6-C7-C8-C9 -179°; C8-C9-C10-C11 -179°; C10-C11-C12-Cl13 116° | 0.00 |
| 2 | C4-C5-C6-C7 -2°; C6-C7-C8-C9 180°; C8-C9-C10-C11 179°; C10-C11-C12-Cl13 -2° | 3.77 |
| 3 | C4-C5-C6-C7 8°; C6-C7-C8-C9 -179°; C8-C9-C10-C11 -22°; C10-C11-C12-Cl13 -114° | 13.10 |
| 4 | C4-C5-C6-C7 -168°; C6-C7-C8-C9 26°; C8-C9-C10-C11 -180°; C10-C11-C12-Cl13 -117° | 13.93 |
| 5 | C4-C5-C6-C7 175°; C6-C7-C8-C9 179°; C8-C9-C10-C11 -29°; C10-C11-C12-Cl13 0° | 16.97 |

**Cc1ccc(/C=C/C=C\C=C/CCl)cc1**

| conformer | shape | relative energy (kJ/mol) |
| --- | --- | --- |
| 1 | C4-C5-C6-C7 -3°; C6-C7-C8-C9 179°; C8-C9-C10-C11 -178°; C10-C11-C12-Cl13 -112° | 0.00 |
| 2 | C4-C5-C6-C7 175°; C6-C7-C8-C9 -178°; C8-C9-C10-C11 55°; C10-C11-C12-Cl13 -124° | 3.92 |
| 3 | C4-C5-C6-C7 -178°; C6-C7-C8-C9 -175°; C8-C9-C10-C11 55°; C10-C11-C12-Cl13 -122° | 4.05 |
| 4 | C4-C5-C6-C7 177°; C6-C7-C8-C9 174°; C8-C9-C10-C11 -52°; C10-C11-C12-Cl13 -129° | 6.48 |

**C=C[C@H]1CCC[C@H]([N+](=O)[O-])C1**

| conformer | shape | relative energy (kJ/mol) |
| --- | --- | --- |
| 1 | C1-C2-C3-C4 120°; C6-C7-N8-O9 125°; C2 on C3 equatorial; N8 on C7 axial | 0.00 |
| 2 | C1-C2-C3-C4 -4°; C6-C7-N8-O9 120°; C2 on C3 equatorial; N8 on C7 axial | 1.68 |
| 3 | C1-C2-C3-C4 119°; C6-C7-N8-O9 -70° | 16.46 |
| 4 | C1-C2-C3-C4 122°; C6-C7-N8-O9 -54° | 18.34 |
| 5 | C1-C2-C3-C4 115°; C6-C7-N8-O9 -66° | 19.66 |

**CC(C)c1cscc1F**

| conformer | shape | relative energy (kJ/mol) |
| --- | --- | --- |
| 1 | C1-C2-C4-C5 -118° | 0.00 |
| 2 | C1-C2-C4-C5 62° | 2.18 |

18
CC(C)c1cscc1F conformer 1, 0.00 kJ/mol
C 0.23 -0.37 -1.90
C 0.42 0.57 -0.71
C 1.86 0.54 -0.20
C -0.55 0.25 0.40
C -1.52 1.09 0.87
S -2.45 0.40 2.13
C -1.56 -1.06 2.08
C -0.61 -0.98 1.11
F 0.24 -1.99 0.85
H -0.79 -0.33 -2.28
H 0.91 -0.09 -2.71
H 0.45 -1.40 -1.62
H 0.19 1.58 -1.04
H 2.00 1.23 0.63
H 2.54 0.82 -1.00
H 2.13 -0.46 0.13
H -1.73 2.09 0.53
H -1.78 -1.88 2.73

18
CC(C)c1cscc1F conformer 2, 2.18 kJ/mol
C 1.87 0.43 0.55
C 0.35 0.56 0.65
C -0.16 0.01 1.99
C -0.33 -0.12 -0.51
C -0.28 -1.45 -0.81
S -1.19 -1.85 -2.21
C -1.68 -0.23 -2.44
C -1.14 0.55 -1.46
F -1.36 1.87 -1.38
H 2.23 0.83 -0.39
H 2.35 0.97 1.37
H 2.16 -0.62 0.62
H 0.09 1.62 0.60
H -1.24 0.11 2.07
H 0.31 0.54 2.82
H 0.08 -1.05 2.08
H 0.25 -2.23 -0.29
H -2.31 0.07 -3.25

**CC(=O)C/C=C/[C@H](O)C#N**

| conformer | shape | relative energy (kJ/mol) |
| --- | --- | --- |
| 1 | C1-C2-C4-C5 178°; C2-C4-C5-C6 114°; C5-C6-C7-O8 112°; C6-C7-O8-H19 -54° | 0.00 |
| 2 | C1-C2-C4-C5 -180°; C2-C4-C5-C6 -119°; C5-C6-C7-O8 127°; C6-C7-O8-H19 -58° | 1.98 |
| 3 | C1-C2-C4-C5 176°; C2-C4-C5-C6 -123°; C5-C6-C7-O8 -10°; C6-C7-O8-H19 -57° | 2.80 |
| 4 | C1-C2-C4-C5 178°; C2-C4-C5-C6 -122°; C5-C6-C7-O8 -113°; C6-C7-O8-H19 53° | 3.90 |
| 5 | C1-C2-C4-C5 -168°; C2-C4-C5-C6 130°; C5-C6-C7-O8 -120°; C6-C7-O8-H19 -173° | 4.86 |

19
CC(=O)C/C=C/[C@H](O)C#N conformer 1, 0.00 kJ/mol
C -1.30 -0.25 -3.15
C -1.11 -0.05 -1.67
O -2.04 -0.11 -0.89
C 0.31 0.23 -1.21
C 0.39 0.47 0.26
C 1.03 -0.35 1.10
C 1.06 -0.19 2.59
O 0.36 -1.23 3.24
C 0.55 1.13 3.02
N 0.14 2.16 3.34
H -0.98 0.65 -3.69
H -2.34 -0.47 -3.37
H -0.67 -1.07 -3.50
H 0.67 1.11 -1.76
H 0.94 -0.60 -1.51
H -0.13 1.34 0.65
H 1.54 -1.23 0.74
H 2.09 -0.27 2.96
H -0.52 -1.27 2.86

19
CC(=O)C/C=C/[C@H](O)C#N conformer 2, 1.98 kJ/mol
C 3.34 0.71 -0.79
C 2.12 0.27 -0.02
O 2.21 -0.37 1.01
C 0.78 0.67 -0.60
C -0.37 0.20 0.23
C -1.30 -0.64 -0.23
C -2.48 -1.15 0.55
O -3.70 -0.92 -0.13
C -2.53 -0.57 1.91
N -2.57 -0.08 2.96
H 4.24 0.35 -0.31
H 3.36 1.80 -0.84
H 3.29 0.34 -1.81
H 0.78 1.76 -0.67
H 0.72 0.29 -1.62
H -0.42 0.55 1.25
H -1.26 -1.02 -1.25
H -2.41 -2.23 0.66
H -3.78 0.02 -0.29

19
CC(=O)C/C=C/[C@H](O)C#N conformer 3, 2.80 kJ/mol
C -0.69 0.82 -3.27
C 0.00 0.25 -2.06
O 0.66 -0.76 -2.11
C -0.16 1.03 -0.77
C 0.48 0.35 0.39
C -0.17 0.01 1.50
C 0.49 -0.71 2.65
O 1.78 -1.20 2.36
C -0.40 -1.80 3.11
N -1.11 -2.65 3.45
H -1.77 0.84 -3.11
H -0.37 1.85 -3.44
H -0.47 0.22 -4.15
H 0.28 2.02 -0.94
H -1.22 1.20 -0.59
H 1.53 0.11 0.29
H -1.22 0.24 1.62
H 0.62 -0.03 3.49
H 1.71 -1.78 1.59

19
CC(=O)C/C=C/[C@H](O)C#N conformer 4, 3.90 kJ/mol
C -1.55 2.61 1.75
C -0.48 1.85 1.01
O 0.42 2.40 0.43
C -0.60 0.33 1.05
C 0.46 -0.34 0.25
C 0.22 -1.18 -0.76
C 1.32 -1.77 -1.58
O 1.30 -1.30 -2.92
C 1.18 -3.24 -1.65
N 1.06 -4.39 -1.66
H -2.53 2.38 1.33
H -1.36 3.68 1.67
H -1.57 2.31 2.80
H -1.59 0.05 0.70
H -0.54 0.03 2.10
H 1.49 -0.10 0.51
H -0.79 -1.42 -1.06
H 2.28 -1.56 -1.11
H 1.29 -0.34 -2.87

**COC(=O)c1nc(NCc2nc(F)cs2)nnc1C(N)=O**

| conformer | shape | relative energy (kJ/mol) |
| --- | --- | --- |
| 1 | C1-O2-C3-O4 8°; O2-C3-C5-N6 -100°; N6-C7-N8-C9 -12°; C7-N8-C9-C10 -77°; N8-C9-C10-N11 -95° | 0.00 |
| 2 | C1-O2-C3-O4 -8°; O2-C3-C5-N6 91°; N6-C7-N8-C9 -11°; C7-N8-C9-C10 -78°; N8-C9-C10-N11 -96° | 1.08 |
| 3 | C1-O2-C3-O4 -7°; O2-C3-C5-N6 91°; N6-C7-N8-C9 171°; C7-N8-C9-C10 -79°; N8-C9-C10-N11 -99° | 1.54 |
| 4 | C1-O2-C3-O4 9°; O2-C3-C5-N6 -96°; N6-C7-N8-C9 -4°; C7-N8-C9-C10 -177°; N8-C9-C10-N11 8° | 4.46 |